A relaxed molecule, calculated positions (Å). Atoms in the order of the SMILES, hydrogens last

Positions:
C1 2.640 0.350 -1.013
C2 1.586 -0.243 -1.041
C3 0.320 -0.896 -1.045
S4 0.137 -2.388 -1.664
C5 -0.812 -0.116 -0.425
C6 -0.567 0.092 1.075
C7 -1.632 0.894 1.674
N8 -2.486 1.531 2.122
H9 3.578 0.847 -1.006
H10 -0.878 0.858 -0.913
H11 -1.743 -0.654 -0.586
H12 -0.526 -0.871 1.586
H13 0.384 0.597 1.238

Bonds of each atom but hydrogen, with their lengths:
C1: C2 1.210, H9 1.062
C2: C1 1.210, C3 1.424
C3: C2 1.424, S4 1.626, C5 1.508
S4: C3 1.626
C5: C3 1.508, C6 1.534, H10 1.091, H11 1.087
C6: C5 1.534, C7 1.462, H12 1.091, H13 1.089
C7: C6 1.462, N8 1.156
N8: C7 1.156

Double bond: C3=S4
Triple bonds: C1#C2, C7#N8

SMILES: C#CC(=S)CCC#N